**Electron affinities of radicals (calculated, gas phase, 298.15 K, ±2 kJ/mol)**

radical                    anion                       electron affinity (kJ/mol)
[CH2]C(=O)Nc1cccc2ccccc12  [CH2-]C(=O)Nc1cccc2ccccc12  195
[CH2]C(=O)Oc1cccc2ccccc12  [CH2-]C(=O)Oc1cccc2ccccc12  222
CC(=O)[N]c1cccc2ccccc12    CC(=O)[N-]c1cccc2ccccc12    257